## Effects of one substituent, calculated (isolated molecules, 298.15 K, from a machine-learned potential, ±0.6 kcal/mol)

### Bond dissociation enthalpy

substituent: molecule; product; bond dissociation enthalpy (kcal/mol)
formyl: CSCOC(=O)C(O)C=O; CSCO[C]=O + O=C[CH]O; 70.1
carboxy: CSCOC(=O)C(O)C(=O)O; CSCO[C]=O + O=C(O)[CH]O; 74.8
methoxycarbonyl: COC(=O)C(O)C(=O)OCSC; COC(=O)[CH]O + CSCO[C]=O; 74.8
ethynyl: C#CC(O)C(=O)OCSC; C#C[CH]O + CSCO[C]=O; 75.4
nitro: CSCOC(=O)C(O)[N+](=O)[O-]; CSCO[C]=O + O=[N+]([O-])[CH]O; 77.1
cyano: CSCOC(=O)C(O)C#N; CSCO[C]=O + N#C[CH]O; 78.5
phenyl: CSCOC(=O)C(O)c1ccccc1; CSCO[C]=O + O[CH]c1ccccc1; 79.1
mercapto: CSCOC(=O)C(O)S; CSCO[C]=O + O[CH]S; 84.8
aminomethyl: CSCOC(=O)C(O)CN; CSCO[C]=O + NC[CH]O; 87.0
chloro: CSCOC(=O)C(O)Cl; CSCO[C]=O + O[CH]Cl; 87.5
acetoxy: CSCOC(=O)C(O)OC(C)=O; CSCO[C]=O + CC(=O)O[CH]O; 87.8
amino: CSCOC(=O)C(N)O; CSCO[C]=O + N[CH]O; 88.7
cyclopropyl: CSCOC(=O)C(O)C1CC1; CSCO[C]=O + O[CH]C1CC1; 88.7
tert-butyl: CSCOC(=O)C(O)C(C)(C)C; CSCO[C]=O + CC(C)(C)[CH]O; 89.8
methyl: CSCOC(=O)C(C)O; CSCO[C]=O + C[CH]O; 90.0
hydroxymethyl: CSCOC(=O)C(O)CO; CSCO[C]=O + O[CH]CO; 90.2
hydroxy: CSCOC(=O)C(O)O; CSCO[C]=O + O[CH]O; 90.3
H: CSCOC(=O)CO; CSCO[C]=O + [CH2]O; 90.6
benzyl: CSCOC(=O)C(O)Cc1ccccc1; CSCO[C]=O + O[CH]Cc1ccccc1; 90.6
ethyl: CCC(O)C(=O)OCSC; CC[CH]O + CSCO[C]=O; 90.8

### Deprotonation enthalpy

substituent: molecule; product; deprotonation enthalpy (kcal/mol)
carboxy: CN(CC(=O)O)C(=O)C[N+](=O)[O-]; CN(CC(=O)O)C(=O)[CH-][N+](=O)[O-]; 323.7
methylsulfonyl: CN(CS(C)(=O)=O)C(=O)C[N+](=O)[O-]; CN(CS(C)(=O)=O)C(=O)[CH-][N+](=O)[O-]; 328.2
nitro: CN(C[N+](=O)[O-])C(=O)C[N+](=O)[O-]; CN(C[N+](=O)[O-])C(=O)[CH-][N+](=O)[O-]; 328.6
cyano: CN(CC#N)C(=O)C[N+](=O)[O-]; CN(CC#N)C(=O)[CH-][N+](=O)[O-]; 330.5
hydroxy: CN(CO)C(=O)C[N+](=O)[O-]; CN(CO)C(=O)[CH-][N+](=O)[O-]; 331.3
formyl: CN(CC=O)C(=O)C[N+](=O)[O-]; CN(CC=O)C(=O)[CH-][N+](=O)[O-]; 331.4
acetyl: CC(=O)CN(C)C(=O)C[N+](=O)[O-]; CC(=O)CN(C)C(=O)[CH-][N+](=O)[O-]; 332.6
trifluoromethyl: CN(CC(F)(F)F)C(=O)C[N+](=O)[O-]; CN(CC(F)(F)F)C(=O)[CH-][N+](=O)[O-]; 333.6
methylthio: CSCN(C)C(=O)C[N+](=O)[O-]; CSCN(C)C(=O)[CH-][N+](=O)[O-]; 335.6
amino: CN(CN)C(=O)C[N+](=O)[O-]; CN(CN)C(=O)[CH-][N+](=O)[O-]; 336.5
methoxycarbonyl: COC(=O)CN(C)C(=O)C[N+](=O)[O-]; COC(=O)CN(C)C(=O)[CH-][N+](=O)[O-]; 336.6
benzyl: CN(CCc1ccccc1)C(=O)C[N+](=O)[O-]; CN(CCc1ccccc1)C(=O)[CH-][N+](=O)[O-]; 337.2
propargyl: C#CCCN(C)C(=O)C[N+](=O)[O-]; C#CCCN(C)C(=O)[CH-][N+](=O)[O-]; 337.3
ethynyl: C#CCN(C)C(=O)C[N+](=O)[O-]; C#CCN(C)C(=O)[CH-][N+](=O)[O-]; 337.7
phenyl: CN(Cc1ccccc1)C(=O)C[N+](=O)[O-]; CN(Cc1ccccc1)C(=O)[CH-][N+](=O)[O-]; 337.8
vinyl: C=CCN(C)C(=O)C[N+](=O)[O-]; C=CCN(C)C(=O)[CH-][N+](=O)[O-]; 338.3
isopropyl: CC(C)CN(C)C(=O)C[N+](=O)[O-]; CC(C)CN(C)C(=O)[CH-][N+](=O)[O-]; 338.3
ethyl: CCCN(C)C(=O)C[N+](=O)[O-]; CCCN(C)C(=O)[CH-][N+](=O)[O-]; 339.8
cyclobutyl: CN(CC1CCC1)C(=O)C[N+](=O)[O-]; CN(CC1CCC1)C(=O)[CH-][N+](=O)[O-]; 340.3
methyl: CCN(C)C(=O)C[N+](=O)[O-]; CCN(C)C(=O)[CH-][N+](=O)[O-]; 340.4

dihydroxyboryl: O=C(Cc1ccc(F)cc1)NCB(O)O; O=C([CH-]c1ccc(F)cc1)NCB(O)O; 346.0
acetamido: CC(=O)NCNC(=O)Cc1ccc(F)cc1; CC(=O)NCNC(=O)[CH-]c1ccc(F)cc1; 349.0
acetoxy: CC(=O)OCNC(=O)Cc1ccc(F)cc1; CC(=O)OCNC(=O)[CH-]c1ccc(F)cc1; 350.0
2-hydroxyethyl: O=C(Cc1ccc(F)cc1)NCCCO; O=C([CH-]c1ccc(F)cc1)NCCCO; 352.0
H: CNC(=O)Cc1ccc(F)cc1; CNC(=O)[CH-]c1ccc(F)cc1; 356.9
methyl: CCNC(=O)Cc1ccc(F)cc1; CCNC(=O)[CH-]c1ccc(F)cc1; 357.8